A relaxed molecule: calculated positions (bohr); atoms in the order of the SMILES, hydrogens last

atom	x (bohr)	y (bohr)	z (bohr)
C1	-1.281	2.562	1.931
C2	-0.266	0.124	3.106
C3	2.509	0.486	3.822
C4	-1.772	-0.389	5.522
C5	-0.694	-2.197	1.408
C6	0.723	-2.543	-1.092
O7	-0.256	-4.844	-2.044
O8	3.350	-2.756	-0.769
C9	0.287	-0.448	-2.992
C10	2.199	1.166	-3.782
C11	1.617	3.065	-5.504
N12	-0.685	3.448	-6.461
C13	-2.500	1.863	-5.704
C14	-2.115	-0.096	-4.005
H15	-0.179	3.167	0.304
H16	-3.240	2.335	1.330
H17	-1.215	4.075	3.331
H18	3.281	-1.222	4.682
H19	2.670	2.011	5.200
H20	3.666	0.958	2.191
H21	-3.776	-0.645	5.103
H22	-1.592	1.194	6.830
H23	-1.096	-2.088	6.473
H24	-0.258	-3.899	2.505
H25	-2.706	-2.314	0.962
H26	0.548	-5.145	-3.646
H27	3.629	-4.032	0.491
H28	4.098	0.958	-3.067
H29	3.075	4.349	-6.145
H30	-4.358	2.182	-6.501
H31	-3.658	-1.325	-3.481

Bonds of each atom but hydrogen, with their lengths:
C1: C2 2.890, H15 2.056, H16 2.062, H17 2.062
C2: C1 2.890, C3 2.889, C4 2.893, C5 2.907
C3: C2 2.889, H18 2.062, H19 2.062, H20 2.055
C4: C2 2.893, H21 2.063, H22 2.061, H23 2.061
C5: C2 2.907, C6 2.894, H24 2.071, H25 2.064
C6: C5 2.894, O7 2.676, O8 2.655, C9 2.862
O7: C6 2.676, H26 1.818
O8: C6 2.655, H27 1.815
C9: C6 2.862, C10 2.624, C14 2.631
C10: C9 2.624, C11 2.629, H28 2.040
C11: C10 2.629, N12 2.522, H29 2.046
N12: C11 2.522, C13 2.526
C13: N12 2.526, C14 2.622, H30 2.047
C14: C9 2.631, C13 2.622, H31 2.041

Aromatic bonds: C9:C10, C9:C14, C10:C11, C11:N12, N12:C13, C13:C14

SMILES: CC(C)(C)CC(O)(O)c1ccncc1